A distorted molecule: calculated positions (Å), displacements from the relaxed shape (Å), forces (eV/Å, ±0.009) and work on the way back, half of force times distance (eV); atoms in the order of the SMILES, hydrogens last

## C=CCC(=O)O[C@@H](C#N)C=C

Positions:
C1 -2.004 0.931 3.520
C2 -2.032 0.190 2.331
C3 -1.387 0.695 1.181
C4 -0.462 -0.367 0.557
O5 -0.337 -1.478 0.837
O6 0.256 0.223 -0.423
C7 1.126 -0.689 -1.147
C8 0.450 -1.427 -2.173
N9 -0.239 -2.117 -2.841
C10 2.268 0.214 -1.813
C11 2.467 0.045 -3.087
H12 -1.450 1.805 3.527
H13 -2.471 0.557 4.362
H14 -2.528 -0.746 2.338
H15 -0.849 1.603 1.306
H16 -2.044 0.941 0.296
H17 1.582 -1.380 -0.425
H18 2.756 0.845 -1.197
H19 1.933 -0.549 -3.740
H20 3.273 0.705 -3.564

Displacements:
C1 0.021 0.015 0.000
C2 0.009 -0.035 -0.053
C3 0.004 -0.005 0.056
C4 -0.001 -0.042 0.022
O5 0.025 -0.003 -0.023
O6 -0.014 -0.004 0.049
C7 -0.025 -0.006 -0.001
C8 0.068 0.081 -0.082
N9 -0.031 0.019 0.019
C10 0.062 0.076 0.008
C11 -0.013 -0.056 0.034
H12 0.070 -0.066 -0.064
H13 0.044 0.010 -0.046
H14 0.013 -0.011 0.000
H15 -0.010 -0.023 0.023
H16 0.093 0.029 -0.057
H17 -0.009 -0.029 -0.022
H18 -0.004 0.065 -0.048
H19 0.005 -0.013 0.059
H20 0.002 -0.003 -0.032

Forces:
C1 -0.132 -2.893 -4.201
C2 -0.886 2.103 5.077
C3 0.583 -0.721 -3.906
C4 -0.426 4.498 -0.481
O5 0.012 -4.256 1.336
O6 0.609 -0.214 -1.242
C7 2.421 2.332 0.538
C8 -2.869 -2.460 -1.398
N9 1.772 1.718 1.249
C10 -3.920 -3.624 0.314
C11 3.393 3.141 -1.419
H12 0.780 1.655 0.274
H13 -0.762 -0.457 1.595
H14 -0.367 -0.682 -0.265
H15 0.630 0.647 0.444
H16 0.078 -0.323 0.917
H17 -0.230 0.103 -0.259
H18 1.554 1.878 1.804
H19 -1.046 -1.284 -0.955
H20 -1.194 -1.164 0.577

Work:
C1 0.023
C2 0.175
C3 0.106
C4 0.100
O5 0.009
O6 0.034
C7 0.038
C8 0.140
N9 -0.001
C10 0.258
C11 0.134
H12 0.036
H13 0.056
H14 -0.001
H15 0.005
H16 0.027
H17 -0.002
H18 -0.015
H19 0.022
H20 0.009

Sum of the work: 1.153 eV. Energy above the relaxed shape: 1.144 eV